Geometry and vibrations, calculated (isolated molecules, Å, at the energy minimum):

**Cc1ccc(CC(=O)/N=C\[SiH3])cc1, C10H13NOSi**

Vibrational wavenumbers, cm⁻¹: 10, 21, 29, 40, 68, 123, 154, 204, 243, 278, 340, 358, 372, 413, 420, 470, 514, 574, 597, 650, 657, 712, 721, 758, 793, 821, 842, 853, 870, 919, 939, 956, 963, 969, 978, 985, 1013, 1042, 1065, 1124, 1144, 1204, 1221, 1243, 1259, 1310, 1326, 1349, 1370, 1418, 1445, 1476, 1497, 1502, 1554, 1624, 1630, 1664, 1748, 2245, 2276, 2288, 3039, 3074, 3075, 3106, 3128, 3140, 3168, 3171, 3184, 3189
Zero-point energy: 531.9 kJ/mol
Entropy at 298.15 K (vibrations below 60 cm^-1 counted as 60): 494.0 J/(mol K)
Rotational constants (GHz): 1.146, 0.437, 0.390

26
Cc1ccc(CC(=O)/N=C\[SiH3])cc1 C10H13NOSi
N 0.800 2.271 -1.479
O -1.370 2.145 -2.228
C -1.014 -1.073 -0.459
H -0.410 -2.728 3.175
C 0.482 -2.835 2.561
C 1.486 -1.618 0.595
H 2.263 -0.582 -1.116
H -1.995 -0.854 -0.862
C -0.896 -1.769 0.738
H -1.856 4.280 -0.077
H 1.423 3.520 -0.047
H 0.618 -3.897 2.354
H -0.855 -0.202 -3.015
H 1.340 -2.500 3.141
C 0.121 -0.645 -1.146
H 2.468 -1.823 1.002
H -1.789 -2.094 1.257
C 0.564 2.970 -0.433
H 0.895 0.118 -2.996
C -0.305 1.596 -2.052
C 1.373 -0.921 -0.602
H -0.726 3.483 1.878
H -1.857 1.900 0.460
C -0.024 0.160 -2.415
C 0.355 -2.055 1.283
Si -1.092 3.155 0.484

**O=C(O)[C@@H]([SiH3])Cc1ccncc1, C8H11NO2Si**

Vibrational wavenumbers, cm⁻¹: 29, 43, 70, 79, 114, 148, 180, 226, 271, 350, 385, 458, 512, 541, 573, 589, 636, 660, 678, 705, 758, 810, 828, 846, 886, 888, 934, 961, 964, 981, 998, 1004, 1009, 1061, 1092, 1105, 1141, 1153, 1216, 1238, 1249, 1274, 1307, 1357, 1373, 1409, 1447, 1487, 1531, 1611, 1648, 1798, 2258, 2268, 2276, 3048, 3066, 3108, 3167, 3174, 3184, 3206, 3769
Zero-point energy: 461.4 kJ/mol
Entropy at 298.15 K (vibrations below 60 cm^-1 counted as 60): 462.1 J/(mol K)
Rotational constants (GHz): 1.530, 0.477, 0.423

23
O=C(O)[C@@H]([SiH3])Cc1ccncc1 C8H11NO2Si
H 0.890 -0.979 -2.063
C 1.158 -0.187 -0.081
Si -2.546 -0.995 1.708
H -1.985 -1.123 3.066
O -2.517 1.336 -0.741
H -3.805 -0.233 1.750
C 1.932 0.697 0.667
C 0.023 -0.946 0.549
C -1.257 -0.101 0.645
H 3.571 2.084 0.614
H -1.054 0.855 1.132
O -1.735 -0.546 -1.670
C 2.507 0.435 -1.963
N 3.253 1.283 -1.253
C 2.955 1.399 0.044
H 0.317 -1.262 1.552
H -2.780 -2.335 1.140
C -1.829 0.176 -0.710
H 2.758 0.347 -3.012
C 1.462 -0.313 -1.433
H -2.875 1.415 -1.635
H -0.192 -1.842 -0.032
H 1.751 0.833 1.725

**O=C(NC1CC1)N[C@@H]1CSc2ccc3cnnnc3c21, C13H13N5OS**

Vibrational wavenumbers, cm⁻¹: 27, 42, 66, 84, 101, 115, 124, 138, 177, 210, 216, 252, 276, 317, 368, 379, 389, 451, 468, 492, 502, 508, 525, 554, 578, 620, 661, 664, 698, 713, 747, 775, 782, 807, 816, 836, 851, 858, 876, 923, 937, 953, 962, 969, 985, 990, 1024, 1060, 1071, 1090, 1120, 1139, 1141, 1164, 1170, 1190, 1202, 1211, 1221, 1244, 1254, 1261, 1298, 1318, 1353, 1371, 1378, 1406, 1418, 1450, 1452, 1464, 1486, 1492, 1509, 1550, 1568, 1618, 1637, 1755, 2977, 3073, 3133, 3154, 3160, 3167, 3180, 3187, 3204, 3244, 3256, 3519, 3629
Zero-point energy: 668.4 kJ/mol
Entropy at 298.15 K (vibrations below 60 cm^-1 counted as 60): 548.1 J/(mol K)
Rotational constants (GHz): 0.418, 0.276, 0.170

33
O=C(NC1CC1)N[C@@H]1CSc2ccc3cnnnc3c21 C13H13N5OS
C -2.572 -2.339 2.120
C 2.399 -0.526 -0.929
H 1.172 0.987 -3.081
C -3.283 -1.171 2.205
H -4.268 -1.150 2.650
H 1.382 -1.232 1.414
C -1.445 0.016 1.107
N -1.573 2.284 0.647
H 3.659 0.385 -2.172
C 0.713 -1.392 0.557
C 0.788 -2.872 0.173
H 1.983 3.303 -3.497
H 1.624 2.607 -0.493
C -1.289 -2.335 1.522
N 1.079 -0.524 -0.543
C 1.290 2.553 -1.517
H 0.267 2.853 -1.682
C 2.307 2.820 -2.589
O 3.187 -1.397 -0.593
H 0.609 0.372 -0.541
C -0.707 -1.183 1.029
H -2.985 -3.266 2.493
N -0.917 1.175 0.602
S -0.285 -3.753 1.351
H 0.392 -3.009 -0.833
H 3.311 3.056 -2.269
C -3.356 1.274 1.698
H 1.799 -3.256 0.231
C 1.838 1.419 -2.344
C -2.725 0.019 1.688
N 2.765 0.524 -1.731
H -4.345 1.395 2.125
N -2.811 2.363 1.203

**C#CCC=C=CC1CCC1, C10H12**

Vibrational wavenumbers, cm⁻¹: 30, 43, 86, 118, 159, 199, 226, 324, 368, 385, 441, 532, 552, 644, 646, 653, 743, 792, 793, 887, 913, 917, 938, 953, 955, 984, 1033, 1041, 1101, 1132, 1185, 1203, 1223, 1237, 1257, 1260, 1266, 1286, 1293, 1319, 1367, 1472, 1475, 1482, 1491, 1518, 2025, 2176, 3044, 3055, 3057, 3070, 3076, 3099, 3117, 3121, 3125, 3136, 3156, 3465
Zero-point energy: 488.3 kJ/mol
Entropy at 298.15 K (vibrations below 60 cm^-1 counted as 60): 427.7 J/(mol K)
Rotational constants (GHz): 3.242, 0.472, 0.448

22
C#CCC=C=CC1CCC1 C10H12
H 1.320 3.005 -1.897
H 2.493 0.181 -1.673
C -3.336 -2.108 0.744
C -4.482 -1.761 0.608
C -0.072 -0.876 1.089
H 2.756 1.747 0.503
H 3.048 2.615 -1.824
H 1.027 0.605 -2.579
C 1.632 0.849 -1.709
H -1.485 -1.094 2.589
H -1.910 -3.416 1.527
C -1.939 -2.502 0.930
H -1.491 -2.731 -0.036
C 0.927 0.895 -0.331
H -5.492 -1.459 0.483
H 1.957 -0.751 0.720
C 0.977 -0.318 0.538
C 1.841 2.095 0.023
C -1.137 -1.421 1.616
C 2.058 2.316 -1.489
H 1.411 2.901 0.613
H -0.104 1.229 -0.446

**N#Cc1cnc(CN)cn1, C6H6N4**

Vibrational wavenumbers, cm⁻¹: 48, 86, 136, 199, 247, 257, 404, 408, 435, 516, 551, 568, 657, 699, 773, 850, 862, 932, 970, 994, 1047, 1094, 1182, 1194, 1238, 1259, 1302, 1325, 1367, 1422, 1495, 1510, 1572, 1615, 1669, 2288, 3025, 3075, 3194, 3219, 3518, 3608
Zero-point energy: 315.9 kJ/mol
Entropy at 298.15 K (vibrations below 60 cm^-1 counted as 60): 389.1 J/(mol K)
Rotational constants (GHz): 4.865, 0.724, 0.637

16
N#Cc1cnc(CN)cn1 C6H6N4
C -0.449 0.927 0.229
H -0.254 1.974 0.051
H 1.107 0.164 -2.338
N -1.457 0.617 1.039
C -2.748 -1.073 2.102
H 2.259 -0.446 -1.168
C -0.887 -1.667 0.622
H 2.484 1.787 -0.347
N 0.124 -1.348 -0.181
N 1.901 1.682 -1.167
C 1.473 0.298 -1.319
N -3.604 -1.429 2.795
H -1.081 -2.717 0.794
C -1.669 -0.688 1.230
H 2.457 1.966 -1.960
C 0.346 -0.048 -0.384

**CC(=O)CCSSC[N+](=O)[O-], C5H9NO3S2**

Vibrational wavenumbers, cm⁻¹: 25, 46, 56, 63, 96, 117, 124, 172, 206, 270, 284, 325, 429, 455, 470, 514, 592, 595, 664, 714, 748, 799, 846, 912, 920, 931, 980, 1030, 1071, 1180, 1206, 1213, 1242, 1286, 1322, 1383, 1396, 1408, 1437, 1446, 1463, 1477, 1486, 1608, 1772, 3026, 3046, 3073, 3099, 3102, 3119, 3135, 3165, 3190
Zero-point energy: 387.2 kJ/mol
Entropy at 298.15 K (vibrations below 60 cm^-1 counted as 60): 482.8 J/(mol K)
Rotational constants (GHz): 1.063, 0.694, 0.496

20
CC(=O)CCSSC[N+](=O)[O-] C5H9NO3S2
H 0.316 -2.255 2.071
H -0.709 -3.558 1.359
C 0.503 1.801 -0.086
H 2.144 0.506 -1.827
C 0.132 0.751 -1.116
C -0.222 -2.599 1.196
H -0.238 1.285 -1.998
H 1.048 -0.787 -2.331
C 1.306 -0.116 -1.515
S 2.017 -1.127 -0.179
N -1.309 -1.604 0.944
O -2.119 -1.857 0.069
O -1.291 -0.584 1.619
S 0.873 -2.809 -0.214
H -0.247 3.367 1.151
H -1.233 1.881 1.132
H -1.284 2.968 -0.246
O 1.662 2.009 0.201
H -0.714 0.163 -0.758
C -0.634 2.565 0.531